Geometry (calculated, gas phase, Å, at the energy minimum):

CC(=O)CCNC(=O)[C@H](N)[S@@](C)=O, C7H14N2O3S:

Rotational constants (GHz): 1.027, 0.516, 0.391

27
CC(=O)CCNC(=O)[C@H](N)[S@@](C)=O C7H14N2O3S
C -0.4918 -1.6663 3.0009
C 0.6562 -0.9430 2.3614
O 1.5987 -1.5290 1.8698
C 0.5747 0.5706 2.3307
C 1.5913 1.1760 1.3770
N 1.3339 0.7249 0.0203
C 0.5185 1.4218 -0.7934
O 0.1729 2.5809 -0.6186
C -0.0168 0.6459 -1.9910
N -0.4782 1.4833 -3.0639
S -1.5005 -0.2661 -1.3644
C -1.6279 -1.3696 -2.7710
O -1.0539 -1.0967 -0.2104
H -1.2983 -1.6889 2.2657
H -0.2035 -2.6830 3.2496
H -0.8509 -1.1396 3.8840
H 0.7354 0.9329 3.3503
H -0.4392 0.8619 2.0492
H 1.5268 2.2600 1.3790
H 2.5979 0.8747 1.6562
H 1.3755 -0.2738 -0.1154
H 0.6904 -0.1125 -2.3281
H 0.2306 1.5782 -3.7763
H -0.6624 2.4050 -2.6795
H -0.7404 -2.0001 -2.7906
H -2.5159 -1.9771 -2.6185
H -1.7231 -0.7707 -3.6730

COc1ccc(C(=O)C(=O)C=O)cc1, C10H8O4:

Rotational constants (GHz): 1.693, 0.334, 0.308

22
COc1ccc(C(=O)C(=O)C=O)cc1 C10H8O4
C -3.3917 -1.0126 1.9309
O -2.6417 -1.7372 0.9702
C -1.5621 -1.1278 0.4371
C -1.1467 0.1615 0.7635
C -0.0166 0.6889 0.1472
C 0.6987 -0.0561 -0.7861
C 1.9080 0.4639 -1.4318
O 2.5652 -0.1357 -2.2606
C 2.4050 1.8753 -1.1314
O 1.7402 2.8698 -1.3033
C 3.8495 2.0085 -0.6651
O 4.4115 1.1238 -0.0748
C 0.2703 -1.3532 -1.1048
C -0.8464 -1.8847 -0.5017
H -2.7812 -0.7698 2.8013
H -3.7987 -0.0970 1.5007
H -4.2037 -1.6671 2.2271
H -1.6865 0.7576 1.4816
H 0.2926 1.6945 0.3935
H 4.2908 3.0032 -0.8367
H 0.8362 -1.9237 -1.8273
H -1.1926 -2.8822 -0.7297

C[Si](C)(CC(N)=O)c1sc2c(c1[C@H](F)CCl)O[C@@H]2N, C11H16ClFN2O2SSi:

Rotational constants (GHz): 0.284, 0.267, 0.177

35
C[Si](C)(CC(N)=O)c1sc2c(c1[C@H](F)CCl)O[C@@H]2N C11H16ClFN2O2SSi
C 0.5731 3.0096 0.1514
Si 0.8365 1.5156 -0.9324
C 2.5778 1.4677 -1.5854
C -0.3442 1.6055 -2.4007
C -0.4744 0.2564 -3.0494
N -1.6312 -0.4107 -2.7769
O 0.3995 -0.2192 -3.7536
C 0.5506 -0.0872 0.0123
S 1.8193 -1.2735 -0.1078
C 0.9989 -2.3318 0.9375
C -0.1993 -1.8208 1.2940
C -0.5142 -0.5417 0.7886
C -1.7805 0.1859 1.1038
F -2.1060 1.0493 0.0596
C -1.6416 0.9846 2.3796
Cl -3.1675 1.7855 2.8181
O -0.7493 -2.9087 1.9410
C 0.5416 -3.6660 1.4930
N 1.2836 -4.2717 2.4973
H 1.1923 2.9647 1.0484
H 0.8519 3.9107 -0.3983
H -0.4699 3.1135 0.4488
H 2.6952 0.6520 -2.2999
H 2.7868 2.3994 -2.1141
H 3.3184 1.3560 -0.7933
H 0.1020 2.2857 -3.1271
H -1.3066 2.0036 -2.0847
H -2.2250 -0.0915 -2.0339
H -1.6696 -1.3788 -3.0408
H -2.6066 -0.5204 1.2012
H -0.8790 1.7498 2.2675
H -1.3722 0.3146 3.1917
H 0.1953 -4.3821 0.7546
H 1.5801 -3.6255 3.2124
H 0.8340 -5.0803 2.8976